A relaxed molecule, calculated positions (Å). Atoms in the order of the SMILES, hydrogens last

C=CC[C@@H](O)[C@@H](O)COC(F)(F)F

{"atoms": ["C", "C", "C", "C", "O", "C", "O", "C", "O", "C", "F", "F", "F", "H", "H", "H", "H", "H", "H", "H", "H", "H", "H", "H"],
 "positions": [[-3.251, 1.979, -1.575], [-1.919, 2.013, -1.627], [-1.047, 0.798, -1.611], [-0.375, 0.644, -0.25], [-1.331, 0.464, 0.781], [0.533, -0.571, -0.208], [1.552, -0.355, -1.164], [1.119, -0.754, 1.172], [2.009, -1.885, 1.063], [2.648, -2.219, 2.19], [3.446, -3.239, 1.928], [1.809, -2.581, 3.165], [3.391, -1.219, 2.675], [-3.785, 1.038, -1.569], [-3.839, 2.887, -1.559], [-1.414, 2.974, -1.637], [-1.644, -0.096, -1.803], [-0.27, 0.865, -2.372], [0.241, 1.529, -0.05], [-2.044, 1.091, 0.624], [-0.054, -1.46, -0.462], [2.191, -1.066, -1.071], [1.694, 0.126, 1.461], [0.341, -0.962, 1.902]]}

Double bond: C1=C2

Angles: C1–C2–C3 124°, C2–C3–C4 110°, C3–C4–O5 111°, C3–C4–C6 112°, O5–C4–C6 106°, C4–C6–O7 107°, C4–C6–C8 111°, O7–C6–C8 111°, C6–C8–O9 105°, C8–O9–C10 115°, O9–C10–F11 108°, O9–C10–F12 112°, O9–C10–F13 113°, F11–C10–F12 108°, F11–C10–F13 108°, F12–C10–F13 107°

C4 [C@@H]: H19, O5, C6 clockwise seen from C3
C6 [C@@H]: H21, O7, C8 clockwise seen from C4